Reaction enthalpies from bond strengths (calculated, gas phase, 298.15 K, bond dissociation enthalpies in kJ/mol, machine-learned potential, ±2 kJ/mol)

CC(=O)OC=CCN + Br -> CC(=O)Br + NCC=CO; broken C-O in CC(=O)OC=CCN 309, Br-H in Br 365; formed C-Br in CC(=O)Br 290, O-H in NCC=CO 365; ΔH 674 - 655 = 19 kJ/mol

C#CN1CCC(OC(C)=O)C1 + Cl -> CC(=O)OC1CCN(Cl)C1 + C#C; broken N-C in C#CN1CCC(OC(C)=O)C1 469, Cl-H in Cl 431; formed N-Cl in CC(=O)OC1CCN(Cl)C1 230, C-H in C#C 557; ΔH 900 - 787 = 113 kJ/mol

OCC(CO)CCl + ClCl -> Cl + OCC(CO)C(Cl)Cl; broken H-C in OCC(CO)CCl 411, Cl-Cl in ClCl 242; formed H-Cl in Cl 431, C-Cl in OCC(CO)C(Cl)Cl 332; ΔH 653 - 763 = -110 kJ/mol